# Computed enthalpies of isomers of C8H15FNO2P (isolated molecules, 298.15 K, ±0.2 kcal/mol)

| isomer | ΔH relative to the lowest isomer listed (kcal/mol) |
| --- | --- |
| CP(C)[C@@H]1CCC[C@@H]([N+](=O)[O-])[C@@H]1F | 1.6 |
| CP(C)[C@@H]1CCC[C@@H]([N+](=O)[O-])[C@H]1F | 0.6 |
| CP(C)[C@@H]1CCC[C@H]([N+](=O)[O-])[C@@H]1F | 1.1 |
| CP(C)[C@@H]1CCC[C@H]([N+](=O)[O-])[C@H]1F | 0.0 |